Reaction energies (computed, isolated molecules, 298.15 K, ±3 kJ/mol):

| reaction | type | heat of reaction (kJ/mol) | Gibbs energy of reaction (kJ/mol) |
| --- | --- | --- | --- |
| CN(C)CC(=O)c1cccc(C2CC2)c1 + CO = COC(O)(CN(C)C)c1cccc(C2CC2)c1 | addition of methanol to the carbonyl group | -43.0 | 12.3 |
| CN(C)CC(=O)c1cccc(C2CC2)c1 + ClCl = CN(C)CC(=O)c1cc(C2CC2)ccc1Cl + Cl | chlorination of the aromatic ring | -110.2 | -106.9 |
| CN(C)CC(=O)c1cccc(C2CC2)c1 + ClCl = CN(C)C(Cl)C(=O)c1cccc(C2CC2)c1 + Cl | chlorination of a saturated carbon | -132.5 | -129.5 |
| CN(C)CC(=O)c1cccc(C2CC2)c1 + [H][H] = CN(C)CC(O)c1cccc(C2CC2)c1 | hydrogenation of the C=O bond | -62.5 | -25.9 |
| CN(C)CC(=O)c1cccc(C=O)c1 + CO = COC(O)c1cccc(C(=O)CN(C)C)c1 | addition of methanol to the carbonyl group | -33.2 | 20.2 |
| CN(C)CC(=O)c1cccc(C=O)c1 + OO = CN(C)CC(=O)c1cccc(C(=O)O)c1 + O | oxidation of the C(=O)-H group with hydrogen peroxide | -365.2 | -359.5 |
| CN(C)CC(=O)c1cccc(C=O)c1 + C = C=O + Cc1cccc(C(=O)CN(C)C)c1 | exchange of groups with methane | 51.5 | 43.0 |
| CN(C)CC(=O)c1cccc(C=O)c1 + CO = COC(O)(CN(C)C)c1cccc(C=O)c1 | addition of methanol to the carbonyl group | -49.8 | 6.1 |
| CN(C)CC(=O)c1cccc(CN)c1 + O[N+](=O)[O-] = CN(C)CC(=O)c1ccc([N+](=O)[O-])c(CN)c1 + O | nitration of the aromatic ring with nitric acid | -117.7 | -109.4 |
| CN(C)CC(=O)c1cccc(CN)c1 + ClCl = CN(C)CC(=O)c1ccc(Cl)c(CN)c1 + Cl | chlorination of the aromatic ring | -125.9 | -122.4 |
| CN(C)CC(=O)c1cccc(CN)c1 + NO = CN(C)CC(=NO)c1cccc(CN)c1 + O | oxime formation | -42.1 | -34.5 |
| CN(C)CC(=O)c1cccc(CN)c1 + CO = COC(O)(CN(C)C)c1cccc(CN)c1 | addition of methanol to the carbonyl group | -47.0 | 9.1 |
| CN(C)CC(=O)c1cccc(Cl)c1 + C = CCN(C)C + O=Cc1cccc(Cl)c1 | exchange of groups with methane | 32.3 | 21.8 |
| CN(C)CC(=O)c1cccc(Cl)c1 + CO = COC(O)(CN(C)C)c1cccc(Cl)c1 | addition of methanol to the carbonyl group | -49.8 | 6.1 |
| CN(C)CC(=O)c1cccc(Cl)c1 + ClCl = CN(C)C(Cl)C(=O)c1cccc(Cl)c1 + Cl | chlorination of a saturated carbon | -130.7 | -127.4 |
| CN(C)CC(=O)c1cccc(Cl)c1 + O[N+](=O)[O-] = CN(C)CC(=O)c1cc(Cl)ccc1[N+](=O)[O-] + O | nitration of the aromatic ring with nitric acid | -112.7 | -103.6 |
| CN(C)CC(=O)c1cccc(F)c1 + C = CC(=O)c1cccc(F)c1 + CN(C)C | exchange of groups with methane | 8.3 | 0.9 |
| CN(C)CC(=O)c1cccc(F)c1 + O[N+](=O)[O-] = CN(C)CC(=O)c1cc(F)cc([N+](=O)[O-])c1 + O | nitration of the aromatic ring with nitric acid | -121.2 | -115.1 |
| CN(C)CC(=O)c1cccc(F)c1 + ClCl = CN(CCl)CC(=O)c1cccc(F)c1 + Cl | chlorination of a saturated carbon | -139.4 | -136.9 |
| CN(C)CC(=O)c1cccc(F)c1 + C = CN(C)CC=O + Cc1cccc(F)c1 | exchange of groups with methane | 39.2 | 24.2 |
| CN(C)CC(=O)c1cccc(N)c1 + C = CC(=O)c1cccc(N)c1 + CN(C)C | exchange of groups with methane | 7.1 | -0.2 |
| CN(C)CC(=O)c1cccc(N)c1 + ClCl = CN(CCl)CC(=O)c1cccc(N)c1 + Cl | chlorination of a saturated carbon | -143.6 | -139.9 |
| CN(C)CC(=O)c1cccc(N)c1 + O[N+](=O)[O-] = CN(C)CC(=O)c1ccc([N+](=O)[O-])c(N)c1 + O | nitration of the aromatic ring with nitric acid | -131.5 | -125.0 |
| CN(C)CC(=O)c1cccc(N)c1 + C = CCN(C)C + Nc1cccc(C=O)c1 | exchange of groups with methane | 28.4 | 18.2 |
| CN(C)CC(=O)c1cccc(O)c1 + ClCl = CN(C)CC(=O)c1cc(O)cc(Cl)c1 + Cl | chlorination of the aromatic ring | -121.6 | -119.3 |
| CN(C)CC(=O)c1cccc(O)c1 + [H][H] = CN(C)CC(O)c1cccc(O)c1 | hydrogenation of the C=O bond | -68.6 | -31.4 |
| CN(C)CC(=O)c1cccc(O)c1 + C = CC(=O)c1cccc(O)c1 + CN(C)C | exchange of groups with methane | 7.4 | 0.0 |
| CN(C)CC(=O)c1cccc(O)c1 + NO = CN(C)CC(=NO)c1cccc(O)c1 + O | oxime formation | -41.3 | -33.8 |
| CN(C)CC(=O)c1cccc(S)c1 + O[N+](=O)[O-] = CN(C)CC(=O)c1ccc([N+](=O)[O-])c(S)c1 + O | nitration of the aromatic ring with nitric acid | -111.2 | -103.3 |
| CN(C)CC(=O)c1cccc(S)c1 + ClCl = CN(C)CC(=O)c1cc(S)ccc1Cl + Cl | chlorination of the aromatic ring | -108.2 | -105.5 |
| CN(C)CC(=O)c1cccc(S)c1 + C = CCN(C)C + O=Cc1cccc(S)c1 | exchange of groups with methane | 30.5 | 20.0 |
| CN(C)CC(=O)c1cccc(S)c1 + CO = COC(O)(CN(C)C)c1cccc(S)c1 | addition of methanol to the carbonyl group | -49.5 | 6.5 |
| CN(C)CC(=O)c1cccc([N+](=O)[O-])c1 + C = CC(=O)c1cccc([N+](=O)[O-])c1 + CN(C)C | exchange of groups with methane | 10.2 | 2.9 |
| CN(C)CC(=O)c1cccc([N+](=O)[O-])c1 + [H][H] = CN(C)CC(O)c1cccc([N+](=O)[O-])c1 | hydrogenation of the C=O bond | -71.3 | -33.6 |
| CN(C)CC(=O)c1cccc([N+](=O)[O-])c1 + O[N+](=O)[O-] = CN(C)CC(=O)c1cc([N+](=O)[O-])ccc1[N+](=O)[O-] + O | nitration of the aromatic ring with nitric acid | -104.4 | -94.9 |
| CN(C)CC(=O)c1cccc([N+](=O)[O-])c1 + ClCl = CN(C)CC(=O)c1ccc(Cl)c([N+](=O)[O-])c1 + Cl | chlorination of the aromatic ring | -93.7 | -91.5 |
| CN(C)CC(=O)c1ccccc1 + O[N+](=O)[O-] = CN(C)CC(=O)c1ccccc1[N+](=O)[O-] + O | nitration of the aromatic ring with nitric acid | -117.0 | -107.6 |
| CN(C)CC(=O)c1ccccc1 + C = CC(=O)c1ccccc1 + CN(C)C | exchange of groups with methane | 8.2 | 1.2 |
| CN(C)CC(=O)c1ccccc1 + ClCl = CN(C)CC(=O)c1cccc(Cl)c1 + Cl | chlorination of the aromatic ring | -122.4 | -119.9 |
| CN(C)CC(=O)c1ccccc1 + ClCl = CN(C)C(Cl)C(=O)c1ccccc1 + Cl | chlorination of a saturated carbon | -132.5 | -129.4 |
| CN(C)c1cccc(C(=O)CBr)c1 + ClCl = CN(C)c1cccc(C(=O)C(Cl)Br)c1 + Cl | chlorination of a saturated carbon | -99.2 | -96.0 |
| CN(C)c1cccc(C(=O)CBr)c1 + C = CCBr + CN(C)c1cccc(C=O)c1 | exchange of groups with methane | 19.7 | 8.9 |
| CN(C)c1cccc(C(=O)CBr)c1 + O[N+](=O)[O-] = CN(C)c1cc(C(=O)CBr)ccc1[N+](=O)[O-] + O | nitration of the aromatic ring with nitric acid | -94.9 | -87.7 |
| CN(C)c1cccc(C(=O)CBr)c1 + O[N+](=O)[O-] = CN(C)c1ccc([N+](=O)[O-])c(C(=O)CBr)c1 + O | nitration of the aromatic ring with nitric acid | -118.4 | -113.6 |
| CN(C)c1cccc(C(=O)CC(=O)O)c1 + ClCl = CN(C)c1ccc(Cl)c(C(=O)CC(=O)O)c1 + Cl | chlorination of the aromatic ring | -103.6 | -100.2 |
| CN(C)c1cccc(C(=O)CC(=O)O)c1 + O = CN(C)c1cccc(C(O)(O)CC(=O)O)c1 | hydration of the carbonyl group | -24.2 | 25.7 |
| CN(C)c1cccc(C(=O)CC(=O)O)c1 + [H][H] = CN(C)c1cccc(C(O)CC(=O)O)c1 | hydrogenation of the C=O bond | -61.2 | -24.5 |
| CN(C)c1cccc(C(=O)CC(=O)O)c1 + C = CC(=O)O + CC(=O)c1cccc(N(C)C)c1 | exchange of groups with methane | 2.0 | -11.5 |